## Computed conformers (gas phase, atoms numbered as in the SMILES, hydrogens last, ±0.4 kJ/mol)

### C=CC/N=C\C=C/C(C)C

| conformer | shape | relative energy (kJ/mol) |
| --- | --- | --- |
| 1 | C1-C2-C3-N4 8°; C2-C3-N4-C5 -87°; N4-C5-C6-C7 -174°; C6-C7-C8-C9 121° | 0.0 |
| 2 | C1-C2-C3-N4 -130°; C2-C3-N4-C5 172°; N4-C5-C6-C7 -180°; C6-C7-C8-C9 124° | 2.1 |
| 3 | C1-C2-C3-N4 -136°; C2-C3-N4-C5 132°; N4-C5-C6-C7 -67°; C6-C7-C8-C9 133° | 9.1 |

### C=CC/N=C\C=C\C(C)C

| conformer | shape | relative energy (kJ/mol) |
| --- | --- | --- |
| 1 | C1-C2-C3-N4 -8°; C2-C3-N4-C5 87°; N4-C5-C6-C7 177°; C6-C7-C8-C9 118° | 0.0 |
| 2 | C1-C2-C3-N4 -9°; C2-C3-N4-C5 86°; N4-C5-C6-C7 178°; C6-C7-C8-C9 121° | 0.4 |
| 3 | C1-C2-C3-N4 0°; C2-C3-N4-C5 -180°; N4-C5-C6-C7 180°; C6-C7-C8-C9 119° | 1.4 |
| 4 | C1-C2-C3-N4 -128°; C2-C3-N4-C5 88°; N4-C5-C6-C7 -180°; C6-C7-C8-C9 -122° | 1.5 |
| 5 | C1-C2-C3-N4 -1°; C2-C3-N4-C5 180°; N4-C5-C6-C7 178°; C6-C7-C8-C9 121° | 1.9 |

### N#CCC[C@@](N)(C#N)C(F)F

| conformer | shape | relative energy (kJ/mol) |
| --- | --- | --- |
| 1 | C2-C3-C4-C5 -179°; C3-C4-C5-N6 -63°; C4-C5-N6-H16 -177°; C4-C5-C9-F10 179° | 0.0 |
| 2 | C2-C3-C4-C5 83°; C3-C4-C5-N6 -52°; C4-C5-N6-H16 -177°; C4-C5-C9-F10 62° | 2.0 |
| 3 | C2-C3-C4-C5 72°; C3-C4-C5-N6 49°; C4-C5-N6-H16 180°; C4-C5-C9-F10 -177° | 2.2 |
| 4 | C2-C3-C4-C5 -169°; C3-C4-C5-N6 60°; C4-C5-N6-H16 178°; C4-C5-C9-F10 -176° | 2.2 |
| 5 | C2-C3-C4-C5 -72°; C3-C4-C5-N6 -169°; C4-C5-N6-H16 179°; C4-C5-C9-F10 59° | 2.3 |